# Calculated effects of one substituent (isolated molecules, 298.15 K, ±2 kJ/mol)

## Bond dissociation enthalpy

substituent	molecule	product	bond dissociation enthalpy (kJ/mol)
bromo	CC(=O)NC(C)CCBr	C[CH]NC(C)=O + [CH2]CBr	341.6
mercapto	CC(=O)NC(C)CCS	C[CH]NC(C)=O + [CH2]CS	344.5
tert-butyl	CC(=O)NC(C)CCC(C)(C)C	C[CH]NC(C)=O + [CH2]CC(C)(C)C	346.0
H	CCC(C)NC(C)=O	[CH2]C + C[CH]NC(C)=O	346.5
methylthio	CSCCC(C)NC(C)=O	[CH2]CSC + C[CH]NC(C)=O	347.3
ethyl	CCCCC(C)NC(C)=O	[CH2]CCC + C[CH]NC(C)=O	347.9
methyl	CCCC(C)NC(C)=O	[CH2]CC + C[CH]NC(C)=O	348.0
cyclopropyl	CC(=O)NC(C)CCC1CC1	C[CH]NC(C)=O + [CH2]CC1CC1	348.5
chloro	CC(=O)NC(C)CCCl	C[CH]NC(C)=O + [CH2]CCl	348.7
vinyl	C=CCCC(C)NC(C)=O	[CH2]CC=C + C[CH]NC(C)=O	349.3
isopropyl	CC(=O)NC(C)CCC(C)C	C[CH]NC(C)=O + [CH2]CC(C)C	349.4
benzyl	CC(=O)NC(C)CCCc1ccccc1	C[CH]NC(C)=O + [CH2]CCc1ccccc1	352.9
ethynyl	C#CCCC(C)NC(C)=O	C#CC[CH2] + C[CH]NC(C)=O	353.6
fluoro	CC(=O)NC(C)CCF	C[CH]NC(C)=O + [CH2]CF	353.9
methylsulfonyl	CC(=O)NC(C)CCS(C)(=O)=O	C[CH]NC(C)=O + [CH2]CS(C)(=O)=O	353.9
aminomethyl	CC(=O)NC(C)CCCN	C[CH]NC(C)=O + [CH2]CCN	354.6
phenyl	CC(=O)NC(C)CCc1ccccc1	C[CH]NC(C)=O + [CH2]Cc1ccccc1	354.7
trifluoromethyl	CC(=O)NC(C)CCC(F)(F)F	C[CH]NC(C)=O + [CH2]CC(F)(F)F	354.9
formyl	CC(=O)NC(C)CCC=O	C[CH]NC(C)=O + [CH2]CC=O	356.6
dimethylamino	CC(=O)NC(C)CCN(C)C	C[CH]NC(C)=O + [CH2]CN(C)C	357.1
carboxy	CC(=O)NC(C)CCC(=O)O	C[CH]NC(C)=O + [CH2]CC(=O)O	357.6
methoxy	COCCC(C)NC(C)=O	[CH2]COC + C[CH]NC(C)=O	358.7
nitro	CC(=O)NC(C)CC[N+](=O)[O-]	C[CH]NC(C)=O + [CH2]C[N+](=O)[O-]	358.7
methoxycarbonyl	COC(=O)CCC(C)NC(C)=O	[CH2]CC(=O)OC + C[CH]NC(C)=O	358.9
acetyl	CC(=O)CCC(C)NC(C)=O	[CH2]CC(C)=O + C[CH]NC(C)=O	359.0
amino	CC(=O)NC(C)CCN	C[CH]NC(C)=O + [CH2]CN	360.0
cyano	CC(=O)NC(C)CCC#N	C[CH]NC(C)=O + [CH2]CC#N	360.9
acetoxy	CC(=O)NC(C)CCOC(C)=O	C[CH]NC(C)=O + [CH2]COC(C)=O	362.4
hydroxymethyl	CC(=O)NC(C)CCCO	C[CH]NC(C)=O + [CH2]CCO	364.6
carbamoyl	CC(=O)NC(C)CCC(N)=O	C[CH]NC(C)=O + [CH2]CC(N)=O	364.6
hydroxy	CC(=O)NC(C)CCO	C[CH]NC(C)=O + [CH2]CO	369.2
acetamido	CC(=O)NCCC(C)NC(C)=O	[CH2]CNC(C)=O + C[CH]NC(C)=O	373.3

## Deprotonation enthalpy

substituent	molecule	product	deprotonation enthalpy (kJ/mol)
nitro	O=C(NC(F)[N+](=O)[O-])c1ccccc1	O=C(N[C-](F)[N+](=O)[O-])c1ccccc1	1461.3
formyl	O=CC(F)NC(=O)c1ccccc1	O=C[C-](F)NC(=O)c1ccccc1	1477.5
cyano	N#CC(F)NC(=O)c1ccccc1	N#C[C-](F)NC(=O)c1ccccc1	1494.9
acetyl	CC(=O)C(F)NC(=O)c1ccccc1	CC(=O)[C-](F)NC(=O)c1ccccc1	1499.0
carboxy	O=C(NC(F)C(=O)O)c1ccccc1	O=C(N[C-](F)C(=O)O)c1ccccc1	1499.5
methylsulfonyl	CS(=O)(=O)C(F)NC(=O)c1ccccc1	CS(=O)(=O)[C-](F)NC(=O)c1ccccc1	1501.6
methoxycarbonyl	COC(=O)C(F)NC(=O)c1ccccc1	COC(=O)[C-](F)NC(=O)c1ccccc1	1513.0
carbamoyl	NC(=O)C(F)NC(=O)c1ccccc1	NC(=O)[C-](F)NC(=O)c1ccccc1	1522.8